Electron affinities of radicals, computed (isolated molecules, 298.15 K, machine-learned potential, ±0.02 eV)

| radical | anion | electron affinity (eV) |
| --- | --- | --- |
| CO[C]1CC(NC(C)=O)OC1=O | CO[C-]1CC(NC(C)=O)OC1=O | 1.712 |
| [CH2]C(=O)OCC=Cc1cccc(C2CC2)c1 | [CH2-]C(=O)OCC=Cc1cccc(C2CC2)c1 | 1.880 |
| [CH2]C(=O)NC1CC(OC)C(=O)O1 | [CH2-]C(=O)NC1CC(OC)C(=O)O1 | 2.019 |
| C=C[C](C=O)CC([SiH3])C=C | C=C[C-](C=O)CC([SiH3])C=C | 2.148 |
| [NH]c1cccc2cc([N+](=O)[O-])[nH]c12 | [NH-]c1cccc2cc([N+](=O)[O-])[nH]c12 | 2.217 |
| NCCC([O])CCc1ccccc1 | NCCC([O-])CCc1ccccc1 | 2.520 |
| [NH]C(=O)N1CCCCC1 | [NH-]C(=O)N1CCCCC1 | 2.589 |
| Nc1cccc2c1[N]C([N+](=O)[O-])=C2 | Nc1cccc2cc([N+](=O)[O-])[n-]c12 | 3.041 |
| [C]#Cc1cncc(Cl)n1 | [C-]#Cc1cncc(Cl)n1 | 3.888 |
| [O]C(=O)c1nc(O)cc(C(=O)O)n1 | O=C(O)c1cc(O)nc(C(=O)[O-])n1 | 4.145 |
| [O]C(=O)c1cc(O)nc(C(=O)O)n1 | O=C([O-])c1cc(O)nc(C(=O)O)n1 | 4.428 |
| [O]c1cc(C(=O)O)nc(C(=O)O)n1 | O=C(O)c1cc([O-])nc(C(=O)O)n1 | 4.811 |